Geometry and vibrations, calculated (gas phase, Å, at the energy minimum):

**CC(=O)[C@H]1CC[C@H](C)[C@H](NN)O1, C8H16N2O2**

Harmonic vibrations (cm^-1): 66, 85, 112, 140, 146, 172, 196, 230, 264, 292, 359, 360, 363, 386, 418, 491, 504, 548, 590, 668, 687, 776, 825, 826, 880, 906, 918, 967, 976, 979, 1012, 1048, 1053, 1084, 1102, 1126, 1153, 1164, 1206, 1236, 1251, 1263, 1317, 1328, 1344, 1362, 1368, 1378, 1385, 1393, 1396, 1405, 1422, 1473, 1479, 1481, 1498, 1508, 1518, 1525, 1664, 1771, 3023, 3033, 3039, 3040, 3044, 3059, 3061, 3087, 3110, 3115, 3116, 3123, 3163, 3468, 3484, 3590
Zero-point energy: 155.0 kcal/mol
Entropy at 298.15 K (vibrations below 60 cm^-1 counted as 60): 455.9 J/(mol K)
Rotational constants (GHz): 1.177, 0.895, 0.587

28
C8H16N2O2
C -0.7503 0.4502 -0.2370
H -0.0797 -0.1624 3.0605
H 3.0459 1.5723 -1.9465
C 2.2343 0.3914 -0.3761
C -1.1423 0.1899 1.2111
C 1.0809 -0.9895 1.4388
H 0.6667 1.0344 2.0152
C 1.2889 -0.7718 -0.0505
C -2.0429 -1.0315 1.3637
H 2.3191 0.0299 -2.4815
N -1.4414 0.9958 -2.3982
H -2.2303 1.4146 -2.8684
H -1.6879 1.0727 1.5500
H -1.6015 -1.9130 0.9006
O 0.0570 -0.6271 -0.7448
N -1.8784 0.6069 -1.0932
H 1.7579 -1.6558 -0.4926
C 0.1520 0.0712 2.0205
H -3.0199 -0.8614 0.9119
H 0.6549 -1.9833 1.5801
H 2.0474 -0.9640 1.9390
O 2.9746 0.8516 0.4649
H -2.2060 -1.2488 2.4190
H 1.2748 1.3564 -2.0310
H -0.1741 1.3797 -0.2961
H -2.3848 -0.2713 -1.1288
H -1.1406 0.1865 -2.9300
C 2.2259 0.8762 -1.8005

**CC(=O)[C@H]1CC[C@@H](C)[C@@H](NN)O1, C8H16N2O2**

Harmonic vibrations (cm^-1): 28, 78, 111, 137, 163, 171, 201, 222, 236, 288, 307, 356, 369, 410, 432, 446, 506, 529, 603, 609, 687, 809, 821, 832, 897, 908, 922, 970, 976, 982, 1013, 1047, 1057, 1085, 1099, 1145, 1154, 1171, 1222, 1227, 1251, 1259, 1321, 1327, 1329, 1341, 1368, 1376, 1379, 1392, 1399, 1408, 1420, 1469, 1477, 1485, 1497, 1508, 1517, 1526, 1665, 1775, 2936, 3023, 3026, 3040, 3051, 3058, 3059, 3081, 3111, 3117, 3123, 3123, 3166, 3470, 3487, 3592
Zero-point energy: 154.6 kcal/mol
Entropy at 298.15 K (vibrations below 60 cm^-1 counted as 60): 460.0 J/(mol K)
Rotational constants (GHz): 1.234, 0.742, 0.522

28
C8H16N2O2
H 1.8605 -2.7429 -0.6553
C -2.9879 0.9300 0.8098
H 2.2401 0.1721 1.5473
H 0.2151 -2.1335 -0.8269
C 1.2617 -1.9152 -1.0352
N -0.0565 1.9215 -2.4530
N 0.6826 0.7329 -2.1661
O -0.5184 0.3729 -0.2053
H -0.0701 1.3184 1.5647
H 2.7005 -0.3568 -0.7379
H 0.3620 -0.7380 2.8296
H 0.1483 2.1826 -3.4062
H 1.1967 1.4955 -0.3483
C -1.9372 0.3458 1.7113
O -2.1914 -0.0989 2.8084
H 1.3981 -1.8847 -2.1156
C -0.5007 0.3662 1.2110
H -3.9256 1.0027 1.3514
C 0.3320 -0.7853 1.7427
H -3.1055 0.2933 -0.0663
H 2.3227 -1.5779 1.4450
H -2.6717 1.9073 0.4467
C 1.7333 -0.7101 1.1459
H -0.1586 -1.7221 1.4739
C 0.7956 0.5622 -0.7571
H -1.0527 1.7522 -2.3711
H 0.2276 -0.0828 -2.5607
C 1.6992 -0.6076 -0.3825

**NNc1nncc(C(=O)O)n1, C4H5N5O2**

Harmonic vibrations (cm^-1): 67, 96, 146, 154, 172, 211, 260, 358, 430, 432, 476, 578, 581, 659, 684, 692, 777, 789, 821, 922, 928, 1005, 1035, 1090, 1169, 1192, 1245, 1292, 1365, 1386, 1408, 1455, 1556, 1593, 1605, 1713, 1843, 3240, 3479, 3556, 3656, 3663
Zero-point energy: 71.2 kcal/mol
Entropy at 298.15 K (vibrations below 60 cm^-1 counted as 60): 407.2 J/(mol K)
Rotational constants (GHz): 2.575, 0.713, 0.560

16
C4H5N5O2
H -2.0308 1.7506 -1.3854
N -0.6687 -1.1815 -0.9992
N 0.3574 0.3689 0.5075
N 0.9727 -1.8439 0.4788
N 1.0599 -3.1144 -0.1009
H 1.0137 1.9220 1.6473
H 1.0995 -3.0080 -1.1083
H 0.1975 -3.6065 0.0960
H 1.7508 -1.5702 1.0501
C -1.3730 0.9979 -0.9826
O 0.6190 2.8005 1.5242
C -0.4436 1.2915 0.0152
O -0.9799 3.5979 0.1866
C -0.3079 2.6842 0.5727
N -1.4632 -0.2309 -1.4752
C 0.1966 -0.8581 -0.0269

**C#CC/N=C/c1ccco1, C8H7NO**

Harmonic vibrations (cm^-1): 39, 65, 122, 142, 223, 314, 346, 360, 416, 580, 609, 643, 666, 667, 758, 787, 839, 894, 900, 933, 963, 997, 1015, 1031, 1065, 1111, 1181, 1241, 1258, 1271, 1360, 1391, 1437, 1486, 1524, 1627, 1700, 2182, 2993, 3039, 3074, 3263, 3278, 3292, 3465
Zero-point energy: 80.8 kcal/mol
Entropy at 298.15 K (vibrations below 60 cm^-1 counted as 60): 398.7 J/(mol K)
Rotational constants (GHz): 4.821, 0.551, 0.530

17
C8H7NO
C -0.9093 0.8331 0.1387
N 0.9432 -0.4280 -0.6414
C -0.3186 -0.3116 -0.5223
C -1.5166 2.6959 1.2000
C 2.2392 -2.4471 -0.4624
H -3.6742 2.1625 0.9572
H 0.5756 -2.2240 -1.7198
O -2.2738 0.8557 0.1873
C 1.4068 -1.6204 -1.3369
H -1.5059 3.6330 1.7267
H 0.6487 2.1657 0.8456
H 3.5074 -3.7514 0.8879
H 2.0066 -1.2990 -2.1895
H -1.0237 -1.0555 -0.9062
C -2.6206 1.9939 0.8347
C 2.9126 -3.1419 0.2544
C -0.3972 1.9391 0.7462

**CC[C@H](Cl)CC[S@](C)=O, C6H13ClOS**

Harmonic vibrations (cm^-1): 33, 46, 72, 115, 182, 204, 213, 222, 241, 289, 346, 378, 390, 448, 514, 621, 659, 705, 789, 835, 923, 943, 960, 974, 1002, 1063, 1093, 1105, 1134, 1135, 1165, 1236, 1269, 1300, 1322, 1333, 1353, 1386, 1412, 1422, 1444, 1456, 1473, 1475, 1486, 1506, 1515, 3031, 3042, 3042, 3044, 3050, 3071, 3082, 3098, 3119, 3119, 3135, 3148, 3160
Zero-point energy: 116.3 kcal/mol
Entropy at 298.15 K (vibrations below 60 cm^-1 counted as 60): 448.1 J/(mol K)
Rotational constants (GHz): 2.077, 0.584, 0.517

22
C6H13ClOS
C -0.0617 0.7238 -0.7520
S -0.0103 -0.8097 2.0834
H 0.9422 -2.3534 0.5692
C 0.0903 -0.7831 -0.6442
H -1.7666 2.8456 -2.9234
C -0.8641 1.1304 -1.9732
H 0.6263 -1.6326 4.1942
H 2.0484 -1.3724 3.1503
H -0.5198 1.1300 0.1496
C -1.1368 2.6228 -2.0643
H 1.8624 -0.8231 0.6164
H -1.6503 2.9780 -1.1705
H 0.9910 -2.8054 2.8997
H 0.5768 -1.1550 -1.5476
Cl 1.5728 1.4896 -0.8121
H -0.3405 0.7805 -2.8653
C 1.0311 -1.7582 3.1937
H -1.8095 0.5843 -1.9215
H -0.9130 -1.2134 -0.6054
H -0.2106 3.1838 -2.1666
C 0.8669 -1.2651 0.5699
O -1.3250 -1.4974 2.0198